Computed enthalpies of isomers (isolated molecules, 298.15 K):

**C7H15FO (±0.4 kcal/mol)**

isomer	ΔH relative to the lowest isomer listed (kcal/mol)
COC[C@@H](F)CC(C)C	12.4
CC(C)(C)C[C@@H](F)CO	0.0

**C6H7FO3 (±0.5 kcal/mol)**

isomer	ΔH relative to the lowest isomer listed (kcal/mol)
CC(=O)CC(=O)CC(=O)F	0.0
O=C(/C=C/F)OC[C@@H]1CO1	48.3
C#CCOC(=O)OCCF	49.9

**C11H16FN3O3S (±0.3 kcal/mol)**

isomer	ΔH relative to the lowest isomer listed (kcal/mol)
CCO[C@@H]1CS[C@@H]2CC[C@@H](F)[C@@]12OCc1nnon1	7.3
CCO[C@@H]1CS[C@H]2CC[C@@H](F)[C@@]21OCc1nnon1	7.9
CCO[C@@H]1CS[C@@H]2CC[C@@H](F)[C@]12OCc1nnon1	0.0
CCO[C@@H]1CS[C@@H]2CC[C@H](F)[C@]12OCc1nnon1	2.7

**C14H15F3O (±0.3 kcal/mol)**

isomer	ΔH relative to the lowest isomer listed (kcal/mol)
C=C[C@@H]1Cc2ccccc2C[C@]1(OC)C(F)(F)F	0.9
C=C[C@@H]1Cc2ccccc2C[C@@]1(OC)C(F)(F)F	0.0

**C9H17NOS (±0.5 kcal/mol)**

isomer	ΔH relative to the lowest isomer listed (kcal/mol)
C=C[C@@H](CN)C[C@@H](C=C)[S@](C)=O	64.4
CS[C@@H]1CCC(=O)[C@@H](N(C)C)C1	30.2
C1CS[C@@H]2CNCOCC[C@@H]2C1	32.2
CS[C@@H]1CCC[C@H](NC(C)=O)C1	0.0
CSCC[C@@]1(C(C)=O)CCCN1	22.8
CN(C)CSC(=O)CC1CCC1	42.5
NC[C@@H]1O[C@@H](S)C[C@@H]2CCC[C@@H]21	21.6
C1C[C@@H]2CCOCS[C@@H]2CCN1	39.0
O/N=C/CSC1CCCCCC1	57.2
CSN1C[C@@H](C(C)(C)C)CC1=O	12.0
C1CC[C@@H]2COCCN[C@@H]2SC1	36.8
C1C[C@@H]2CCSCN[C@@H]2CCO1	38.5

**C17H15N (±0.8 kcal/mol)**

isomer	ΔH relative to the lowest isomer listed (kcal/mol)
C#CCc1cccc(/C=C/c2ccc(N)cc2)c1	30.7
C=CC[C@@H](c1ccccc1)c1ccc(C#N)cc1	4.3
N#Cc1cccc(/C=C\CCc2ccccc2)c1	0.0

**C9H14Cl2N6O2 (±0.3 kcal/mol)**

isomer	ΔH relative to the lowest isomer listed (kcal/mol)
CN([C@@H]1CCOC1)[C@@H](Cl)Nc1nn(C(N)=O)nc1Cl	1.0
CN([C@@H]1CCOC1)[C@H](Cl)Nc1nn(C(N)=O)nc1Cl	0.0

**C10H10F2N6O (±0.8 kcal/mol)**

isomer	ΔH relative to the lowest isomer listed (kcal/mol)
NN(CC(=O)c1cn[nH]c1C(F)F)c1ccncn1	0.0
O=C(Cc1ccccc1)N(Nc1nnn[nH]1)C(F)F	5.7